Reaction energies, computed (gas phase, 298.15 K, from a machine-learned potential, ±0.03 eV):

reaction	reaction enthalpy (eV)	Gibbs energy of reaction (eV)
CS(=O)CCCBr + chlorine (ClCl) → O=S(CCl)CCCBr + hydrogen chloride (Cl)	-1.062	-1.047
CS(=O)CCCBr → C=CCS(C)=O + hydrogen bromide (Br)	0.754	0.279
CS(=O)CCCC1CC1 + hydrogen ([H][H]) → CC(C)CCCS(C)=O	-1.616	-1.280
CS(=O)CCCC1CC1 + methane (C) → CCCC1CC1 + dimethyl sulfoxide (CS(C)=O)	0.159	0.058
CS(=O)CCCC=O + chlorine (ClCl) → CS(=O)CCC(Cl)C=O + hydrogen chloride (Cl)	-1.214	-1.192
CS(=O)CCCC=O + hydrogen cyanide (C#N) → CS(=O)CCCC(O)C#N	-0.712	-0.164
CS(=O)CCCc1ccc(C(F)(F)F)cc1 + chlorine (ClCl) → CS(=O)CCC(Cl)c1ccc(C(F)(F)F)cc1 + hydrogen chloride (Cl)	-1.233	-1.204
CS(=O)CCCc1ccc(C(F)(F)F)cc1 + chlorine (ClCl) → CS(=O)CCCc1ccc(C(F)(F)F)c(Cl)c1 + hydrogen chloride (Cl)	-1.147	-1.107
CS(=O)CCCc1ccc(Cl)cc1 + chlorine (ClCl) → CS(=O)CCCc1ccc(Cl)c(Cl)c1 + hydrogen chloride (Cl)	-1.196	-1.160
CS(=O)CCCc1ccc(Cl)cc1 + chlorine (ClCl) → O=S(CCl)CCCc1ccc(Cl)cc1 + hydrogen chloride (Cl)	-1.085	-1.050
CS(=O)CCCc1ccc(N)cc1 + chlorine (ClCl) → CS(=O)CCCc1ccc(N)c(Cl)c1 + hydrogen chloride (Cl)	-1.329	-1.290
CS(=O)CCCc1ccc(N)cc1 + chlorine (ClCl) → CS(=O)CCC(Cl)c1ccc(N)cc1 + hydrogen chloride (Cl)	-1.335	-1.300
CS(=O)CCCc1ccc([N+](=O)[O-])cc1 + chlorine (ClCl) → CS(=O)CCC(Cl)c1ccc([N+](=O)[O-])cc1 + hydrogen chloride (Cl)	-1.275	-1.245
CS(=O)CCCc1ccc([N+](=O)[O-])cc1 + 3 hydrogen ([H][H]) → CS(=O)CCCc1ccc(N)cc1 + 2 water (O)	-4.692	-4.566
CS(=O)CCCc1ccccc1 + chlorine (ClCl) → CS(=O)C(Cl)CCc1ccccc1 + hydrogen chloride (Cl)	-1.267	-1.236
CS(=O)CCCc1ccccc1 + chlorine (ClCl) → CS(=O)CCCc1ccc(Cl)cc1 + hydrogen chloride (Cl)	-1.288	-1.257
CSCCCC(=O)OO + methane (C) → CCCC(=O)OO + dimethyl sulfide (CSC)	0.173	0.057
CSCCCC(=O)OO + hydrogen peroxide (OO) → CS(=O)CCCC(=O)OO + water (O)	-2.228	-2.180
CSCCCC(C)C + hydrogen peroxide (OO) → CC(C)CCCS(C)=O + water (O)	-2.298	-2.253
CSCCCC(C)C + methane (C) → CCCC(C)C + dimethyl sulfide (CSC)	0.145	0.044
CSCCCC1CC1 + hydrogen ([H][H]) → CCCCCCSC	-1.553	-1.227
CSCCCC1CC1 + chlorine (ClCl) → CSCCCC1(Cl)CC1 + hydrogen chloride (Cl)	-1.363	-1.307
CSCCCC1CCC1 + hydrogen ([H][H]) → CCCCCCCSC	-1.433	-1.111
CSCCCC1CCC1 + chlorine (ClCl) → CSC(Cl)CCC1CCC1 + hydrogen chloride (Cl)	-1.330	-1.291